**Computed enthalpies of isomers (gas phase, 298.15 K)**

C3H5NO (±1 kJ/mol)

isomer: enthalpy above the lowest of these (kJ/mol)
CO[C@@H]1C=N1: 203.8
CCC#[N+][O-]: 199.7
OC[C@@H]1C=N1: 177.6
C1=NOCC1: 139.8
NC=C=CO: 137.3
O=C[C@@H]1CN1: 98.0
O=CN1CC1: 84.7
CC(N)=C=O: 73.0
NCC=C=O: 60.4
N=CCC=O: 38.4
CC(=N)C=O: 16.9
C[C@@H](O)C#N: 0.0

C10H19BFN3O3 (±1.2 kJ/mol)

C[C@@H]1[C@@H](F)[C@@](C#N)(OCCN(C)C)CN1B(O)O: 7.5
C[C@@H]1[C@H](F)[C@](C#N)(OCCN(C)C)CN1B(O)O: 4.5
C[C@@H]1[C@@H](F)[C@](C#N)(OCCN(C)C)CN1B(O)O: 2.9
C[C@@H]1[C@H](F)[C@@](C#N)(OCCN(C)C)CN1B(O)O: 0.0

C10H9F3O2 (±1 kJ/mol)

OC[C@@H]1O[C@@H]1c1ccc(C(F)(F)F)cc1: 9.3
OC[C@@H]1O[C@H]1c1ccc(C(F)(F)F)cc1: 0.0

C8H7N7O3 (±3 kJ/mol)

C#CO[C@@H](C)Oc1nnn(/C=C/c2nnon2)n1: 343.8
Nc1nnoc1OCOc1n[nH]c2cnncc12: 67.5
N[C@@H](NC(=O)c1cc(C=O)cnn1)c1nnon1: 0.0

C9H17NO (±0.9 kJ/mol)

CC(=O)NC/C=C\CC(C)C: 4.8
CC(=O)NC/C=C/CC(C)C: 0.0

C10H12ClN5O2 (±1.2 kJ/mol)

O=C(Nc1cncnn1)N[C@@]12CC[C@@]1(Cl)COC2: 129.2
O=C(Nc1cncnn1)N[C@@]12CC[C@]1(Cl)COC2: 0.0

C7H15OP (±0.8 kJ/mol)

CCCO/C=C\P(C)C: 11.9
CCCO/C=C/P(C)C: 0.0

C6H9NO2 (±1.7 kJ/mol)

C#CCN(C)C(=O)CO: 14.7
C#CCC(=O)N(C)CO: 0.0